Enthalpies of homolysis (computed, isolated molecules, 298.15 K, some bonds left out, ±0.02 eV):

**CC(C)(C)C(=O)CC(=O)O**

| bond | radicals formed | enthalpy of homolysis (eV) |
| --- | --- | --- |
| C-C | CC(C)(C)[C]=O + [CH2]C(=O)O | 3.349 |
| C-C | [CH3] + C[C](C)C(=O)CC(=O)O | 3.364 |
| C-C | C[C](C)C + O=[C]CC(=O)O | 3.554 |
| C-C | [CH2]C(=O)C(C)(C)C + O=[C]O | 3.716 |
| C-H | CC(C)(C)C(=O)[CH]C(=O)O + [H] | 3.949 |
| C-H | [CH2]C(C)(C)C(=O)CC(=O)O + [H] | 4.410 |
| C-O | CC(C)(C)C(=O)C[C]=O + [OH] | 4.764 |
| O-H | CC(C)(C)C(=O)CC([O])=O + [H] | 4.812 |

**CC(C)(Br)CN**

| bond | radicals formed | enthalpy of homolysis (eV) |
| --- | --- | --- |
| C-Br | C[C](C)CN + [Br] | 3.139 |
| C-C | C[C](C)Br + [CH2]N | 3.551 |
| C-N | [CH2]C(C)(C)Br + [NH2] | 3.671 |
| C-C | [CH3] + C[C](Br)CN | 3.869 |
| C-H | [CH2]C(C)(Br)CN + [H] | 4.312 |
| N-H | CC(C)(Br)C[NH] + [H] | 4.343 |

**CS(=O)(=O)c1ccncc1C(=O)O**

| bond | radicals formed | enthalpy of homolysis (eV) |
| --- | --- | --- |
| C-S | [CH3] + O=C(O)c1cnccc1[S](=O)=O | 3.182 |
| C-S | C[S](=O)=O + O=C(O)c1[c]ccnc1 | 3.340 |
| C-C | CS(=O)(=O)c1[c]cncc1 + O=[C]O | 4.488 |
| C-H | [CH2]S(=O)(=O)c1ccncc1C(=O)O + [H] | 4.520 |
| C-H | CS(=O)(=O)c1c[c]ncc1C(=O)O + [H] | 4.693 |
| C-H | CS(=O)(=O)c1ccn[c]c1C(=O)O + [H] | 4.710 |
| C-O | CS(=O)(=O)c1ccncc1[C]=O + [OH] | 4.754 |
| O-H | CS(=O)(=O)c1ccncc1C([O])=O + [H] | 4.820 |
| C-H | CS(=O)(=O)c1[c]cncc1C(=O)O + [H] | 5.018 |

**CC(C)COC=Cc1ccc(N)cc1**

| bond | radicals formed | enthalpy of homolysis (eV) |
| --- | --- | --- |
| C-O | [CH2]C(C)C + Nc1ccc(C=C[O])cc1 | 2.383 |
| C-C | C[CH]C + [CH2]OC=Cc1ccc(N)cc1 | 3.759 |
| N-H | CC(C)COC=Cc1ccc([NH])cc1 + [H] | 3.803 |
| C-C | [CH3] + C[CH]COC=Cc1ccc(N)cc1 | 3.867 |
| C-H | CC(C)[CH]OC=Cc1ccc(N)cc1 + [H] | 4.214 |
| C-H | C[C](C)COC=Cc1ccc(N)cc1 + [H] | 4.217 |
| C-O | CC(C)C[O] + [CH]=Cc1ccc(N)cc1 | 4.322 |
| C-H | [CH2]C(C)COC=Cc1ccc(N)cc1 + [H] | 4.409 |
| C-H | CC(C)COC=[C]c1ccc(N)cc1 + [H] | 4.484 |
| C-N | CC(C)COC=Cc1cc[c]cc1 + [NH2] | 4.511 |
| C-H | CC(C)CO[C]=Cc1ccc(N)cc1 + [H] | 4.687 |
| C-H | CC(C)COC=Cc1[c]cc(N)cc1 + [H] | 4.842 |
| C-H | CC(C)COC=Cc1c[c]c(N)cc1 + [H] | 4.892 |
| C-C | [CH]=COCC(C)C + Nc1cc[c]cc1 | 5.102 |